**Reaction energies (computed, gas phase, 298.15 K, ±0.019 to 0.05 eV)**

reaction	type	reaction enthalpy (eV)	Gibbs energy of reaction (eV)
C=CC(S)SC#N + Cl -> CC(Cl)C(S)SC#N	addition of hydrogen chloride to the C=C bond	-0.674	-0.176
C=CC(S)SC#N + OO -> C=CC(S)S(=O)C#N + O	oxidation of the sulfur atom with hydrogen peroxide	-1.836	-1.779
C=CC(S)SC#N + C -> C=CC + N#CSCS	exchange of groups with methane	0.190	0.108
C=CC(S)SC#N + [H][H] -> CCC(S)SC#N	hydrogenation of the C=C bond	-1.365	-0.987
C=CC(S)SC#N + Br -> N#CSC(S)CCBr	addition of hydrogen bromide to the C=C bond	-0.747	-0.267
C=CC(S)SC#N + O -> CC(O)C(S)SC#N	addition of water to the C=C bond	-0.508	0.003
C=CC(S)SC#N + O -> N#CSC(S)CCO	addition of water to the C=C bond	-0.426	0.065
C=CC(S)SC#N + C -> C=C + CC(S)SC#N	exchange of groups with methane	0.166	0.137
c1ccc2cc(CCc3cnnnc3)ccc2c1 + C -> CCc1ccc2ccccc2c1 + Cc1cnnnc1	exchange of groups with methane	0.174	0.004
c1ccc2cc(CCc3cnnnc3)ccc2c1 + ClCl -> Clc1cccc2cc(CCc3cnnnc3)ccc12 + Cl	chlorination of the aromatic ring	-1.266	-1.235
c1ccc2cc(CCc3cnnnc3)ccc2c1 + ClCl -> Clc1ccc2ccc(CCc3cnnnc3)cc2c1 + Cl	chlorination of the aromatic ring	-1.265	-1.238
c1ccc2cc(CCc3cnnnc3)ccc2c1 + C -> CCc1cnnnc1 + Cc1ccc2ccccc2c1	exchange of groups with methane	0.172	0.007
c1ccc2cc(CCc3cnnnc3)ccc2c1 + O[N+](=O)[O-] -> O=[N+]([O-])c1c(CCc2cnnnc2)ccc2ccccc12 + O	nitration of the aromatic ring with nitric acid	-1.141	-1.075
c1ccc2cc(CCc3cnnnc3)ccc2c1 + ClCl -> ClC(Cc1ccc2ccccc2c1)c1cnnnc1 + Cl	chlorination of a saturated carbon	-1.216	-1.190
c1ccc2cc(CCc3cnnnc3)ccc2c1 + O[N+](=O)[O-] -> O=[N+]([O-])c1ccc2cc(CCc3cnnnc3)ccc2c1 + O	nitration of the aromatic ring with nitric acid	-1.314	-1.249
c1ccc2cc(CCc3cnnnc3)ccc2c1 + ClCl -> ClC(Cc1cnnnc1)c1ccc2ccccc2c1 + Cl	chlorination of a saturated carbon	-1.260	-1.233
N#CCC(=S)OCCCl -> C=COC(=S)CC#N + Cl	loss of hydrogen chloride	0.637	0.161
N#CCC(=S)OCCCl + O -> N#CCC(=S)OCCO + Cl	exchange of chlorine for hydroxyl	0.190	0.219
N#CCC(=S)OCCCl + ClCl -> N#CC(Cl)C(=S)OCCCl + Cl	chlorination of a saturated carbon	-0.889	-0.874
N#CCC(=S)OCCCl + C -> CCC#N + S=COCCCl	exchange of groups with methane	0.187	0.100
N#CCC(=S)OCCCl + C -> CCOC(=S)CC#N + CCl	exchange of groups with methane	0.085	0.018
N#CCC(=S)OCCCl + ClCl -> N#CCC(=S)OCC(Cl)Cl + Cl	chlorination of a saturated carbon	-1.109	-1.068
N#CCC(=S)OCCCl + O -> NC(=O)CC(=S)OCCCl	addition of water to the C≡N bond	-0.842	-0.365
O=C(O)CC(O)C(=O)CO + ClCl -> O=C(CO)C(O)C(Cl)C(=O)O + Cl	chlorination of a saturated carbon	-0.934	-0.896
O=C(O)CC(O)C(=O)CO -> CC(O)C(=O)CO + O=C=O	loss of carbon dioxide	-0.263	-0.748
O=C(O)CC(O)C(=O)CO + C -> CC(=O)CO + O=C(O)CCO	exchange of groups with methane	0.189	0.049
O=C(O)CC(O)C(=O)CO + CO -> COC(O)(CO)C(O)CC(=O)O	addition of methanol to the carbonyl group	-0.313	0.263
O=C(O)CC(O)C(=O)CO + [H][H] -> O=C(O)CC(O)C(O)CO	hydrogenation of the C=O bond	-0.712	-0.318
O=C(O)CC(O)C(=O)CO + O -> O=C(O)CC(O)C(O)(O)CO	hydration of the carbonyl group	-0.279	0.248
O=C(O)CC(O)C(=O)CO + NO -> O=C(O)CC(O)C(CO)=NO + O	oxime formation	-0.413	-0.304
O=C(O)CC(O)C(=O)CO -> O=C(O)CC(=O)C(=O)CO + [H][H]	loss of hydrogen from the alcohol	0.966	0.550
C=C(NC(C)=O)C1CO1 + C=CC=C -> CC(=O)NC1(C2CO2)CC=CCC1	Diels-Alder reaction with 1,3-butadiene	-1.598	-0.930
C=C(NC(C)=O)C1CO1 + ClCl -> C=C(NC(C)=O)C1OC1Cl + Cl	chlorination of a saturated carbon	-1.262	-1.237
C=C(NC(C)=O)C1CO1 + C -> C=C(NC=O)C1CO1 + CC	exchange of groups with methane	0.381	0.375
C=C(NC(C)=O)C1CO1 + Br -> CC(=O)NC(CBr)C1CO1	addition of hydrogen bromide to the C=C bond	-0.595	-0.142
C=C(NC(C)=O)C1CO1 + O -> CC(=O)NC(CO)C1CO1	addition of water to the C=C bond	-0.314	0.193
C=C(NC(C)=O)C1CO1 + O -> C=C(N)C1CO1 + CC(=O)O	hydrolysis of the C(=O)-N bond	0.054	0.002
C=C(NC(C)=O)C1CO1 + [H][H] -> CC(=O)NC(C)C1CO1	hydrogenation of the C=C bond	-1.201	-0.838
C=C(NC(C)=O)C1CO1 + ClCl -> C=C(NC(C)=O)C1(Cl)CO1 + Cl	chlorination of a saturated carbon	-1.206	-1.184
CS(=O)(=O)COc1cnc2ncnnc2c1Cl + ClCl -> O=S(=O)(CCl)COc1cnc2ncnnc2c1Cl + Cl	chlorination of a saturated carbon	-0.970	-0.933
CS(=O)(=O)COc1cnc2ncnnc2c1Cl + O[N+](=O)[O-] -> CS(=O)(=O)COc1c([N+](=O)[O-])nc2ncnnc2c1Cl + O	nitration of the aromatic ring with nitric acid	-0.958	-0.874
CS(=O)(=O)COc1cnc2ncnnc2c1Cl + ClCl -> CS(=O)(=O)COc1cnc2nc(Cl)nnc2c1Cl + Cl	chlorination of the aromatic ring	-1.204	-1.172
CS(=O)(=O)COc1cnc2ncnnc2c1Cl + ClCl -> CS(=O)(=O)COc1c(Cl)nc2ncnnc2c1Cl + Cl	chlorination of the aromatic ring	-1.256	-1.210
CS(=O)(=O)COc1cnc2ncnnc2c1Cl + ClCl -> CS(=O)(=O)C(Cl)Oc1cnc2ncnnc2c1Cl + Cl	chlorination of a saturated carbon	-1.124	-1.089
CS(=O)(=O)COc1cnc2ncnnc2c1Cl + O[N+](=O)[O-] -> CS(=O)(=O)COc1cnc2nc([N+](=O)[O-])nnc2c1Cl + O	nitration of the aromatic ring with nitric acid	-0.917	-0.857
COOC(=O)CC(N)=O + ClCl -> NC(=O)CC(=O)OOCCl + Cl	chlorination of a saturated carbon	-1.264	-1.234
COOC(=O)CC(N)=O + ClCl -> COOC(=O)C(Cl)C(N)=O + Cl	chlorination of a saturated carbon	-0.950	-0.932
COOC(=O)CC(N)=O + O -> COOC(=O)CC(=O)O + N	hydrolysis of the C(=O)-N bond	0.163	0.151
COOC(=O)CC(N)=O + C -> CC(N)=O + COOC(C)=O	exchange of groups with methane	0.105	-0.077
COOC(=O)CC(N)=O + [H][H] -> CO + NC(=O)CC(=O)O	reduction of the peroxide with hydrogen	-3.188	-3.353
COOC(=O)CC(N)=O + C -> CCC(N)=O + COOC=O	exchange of groups with methane	0.423	0.285
O=CC(=O)C=O + CN -> CN=C(C=O)C=O + O	imine formation with methylamine	-0.460	-0.416
O=CC(=O)C=O + CO -> COC(O)C(=O)C=O	addition of methanol to the carbonyl group	-0.824	-0.284
O=CC(=O)C=O + C -> C=O + CC(=O)C=O	exchange of groups with methane	-0.090	-0.157
O=CC(=O)C=O + O -> O=CC(O)(O)C=O	hydration of the carbonyl group	-0.673	-0.146
O=CC(=O)C=O + [H][H] -> O=CC(O)C=O	hydrogenation of the C=O bond	-1.250	-0.858
O=CC(=O)C=O + O -> O=CC(=O)C(O)O	hydration of the carbonyl group	-0.589	-0.105
O=CC(=O)C=O + CN -> CN=CC(=O)C=O + O	imine formation with methylamine	-0.440	-0.402
O=CC(=O)C=O + NO -> O=CC(=O)C=NO + O	oxime formation	-0.805	-0.751